Effects of one substituent (computed, gas phase, 298.15 K, ±0.5 kcal/mol)

Bond dissociation enthalpy

{"substituent": "acetoxy", "molecule": "CC(=O)CC(O)COC(C)=O", "product": "[CH2]C(C)=O + CC(=O)OC[CH]O", "bond_dissociation_enthalpy_kcal_per_mol": 79.3}
{"substituent": "carboxy", "molecule": "CC(=O)CC(O)CC(=O)O", "product": "[CH2]C(C)=O + O=C(O)C[CH]O", "bond_dissociation_enthalpy_kcal_per_mol": 82.0}
{"substituent": "mercapto", "molecule": "CC(=O)CC(O)CS", "product": "[CH2]C(C)=O + O[CH]CS", "bond_dissociation_enthalpy_kcal_per_mol": 82.1}
{"substituent": "carbamoyl", "molecule": "CC(=O)CC(O)CC(N)=O", "product": "[CH2]C(C)=O + NC(=O)C[CH]O", "bond_dissociation_enthalpy_kcal_per_mol": 82.2}
{"substituent": "fluoro", "molecule": "CC(=O)CC(O)CF", "product": "[CH2]C(C)=O + O[CH]CF", "bond_dissociation_enthalpy_kcal_per_mol": 82.2}
{"substituent": "trifluoromethyl", "molecule": "CC(=O)CC(O)CC(F)(F)F", "product": "[CH2]C(C)=O + O[CH]CC(F)(F)F", "bond_dissociation_enthalpy_kcal_per_mol": 83.1}
{"substituent": "hydroxy", "molecule": "CC(=O)CC(O)CO", "product": "[CH2]C(C)=O + O[CH]CO", "bond_dissociation_enthalpy_kcal_per_mol": 83.6}
{"substituent": "ethyl", "molecule": "CCCC(O)CC(C)=O", "product": "CCC[CH]O + [CH2]C(C)=O", "bond_dissociation_enthalpy_kcal_per_mol": 83.9}

{"substituent": "vinyl", "molecule": "C=CC(O)C(=O)OCN(C)C", "product": "C=C[CH]C(=O)OCN(C)C + [OH]", "bond_dissociation_enthalpy_kcal_per_mol": 79.3}
{"substituent": "methoxy", "molecule": "COC(O)C(=O)OCN(C)C", "product": "CO[CH]C(=O)OCN(C)C + [OH]", "bond_dissociation_enthalpy_kcal_per_mol": 91.1}
{"substituent": "chloro", "molecule": "CN(C)COC(=O)C(O)Cl", "product": "CN(C)COC(=O)[CH]Cl + [OH]", "bond_dissociation_enthalpy_kcal_per_mol": 91.3}
{"substituent": "ethyl", "molecule": "CCC(O)C(=O)OCN(C)C", "product": "CC[CH]C(=O)OCN(C)C + [OH]", "bond_dissociation_enthalpy_kcal_per_mol": 91.4}
{"substituent": "isopropyl", "molecule": "CC(C)C(O)C(=O)OCN(C)C", "product": "CC(C)[CH]C(=O)OCN(C)C + [OH]", "bond_dissociation_enthalpy_kcal_per_mol": 91.7}
{"substituent": "benzyl", "molecule": "CN(C)COC(=O)C(O)Cc1ccccc1", "product": "CN(C)COC(=O)[CH]Cc1ccccc1 + [OH]", "bond_dissociation_enthalpy_kcal_per_mol": 94.6}
{"substituent": "methylsulfonyl", "molecule": "CN(C)COC(=O)C(O)S(C)(=O)=O", "product": "CN(C)COC(=O)[CH]S(C)(=O)=O + [OH]", "bond_dissociation_enthalpy_kcal_per_mol": 96.1}
{"substituent": "fluoro", "molecule": "CN(C)COC(=O)C(O)F", "product": "CN(C)COC(=O)[CH]F + [OH]", "bond_dissociation_enthalpy_kcal_per_mol": 98.2}

Deprotonation enthalpy

{"substituent": "acetamido", "molecule": "C=CCNC(=O)NCNC(C)=O", "product": "C=CC[N-]C(=O)NCNC(C)=O", "deprotonation_enthalpy_kcal_per_mol": 349.2}
{"substituent": "methoxy", "molecule": "C=CCNC(=O)NCOC", "product": "C=CC[N-]C(=O)NCOC", "deprotonation_enthalpy_kcal_per_mol": 353.7}
{"substituent": "ethynyl", "molecule": "C#CCNC(=O)NCC=C", "product": "C#CCNC(=O)[N-]CC=C", "deprotonation_enthalpy_kcal_per_mol": 354.3}
{"substituent": "phenyl", "molecule": "C=CCNC(=O)NCc1ccccc1", "product": "C=CC[N-]C(=O)NCc1ccccc1", "deprotonation_enthalpy_kcal_per_mol": 355.1}
{"substituent": "benzyl", "molecule": "C=CCNC(=O)NCCc1ccccc1", "product": "C=CC[N-]C(=O)NCCc1ccccc1", "deprotonation_enthalpy_kcal_per_mol": 355.3}
{"substituent": "tert-butyl", "molecule": "C=CCNC(=O)NCC(C)(C)C", "product": "C=CC[N-]C(=O)NCC(C)(C)C", "deprotonation_enthalpy_kcal_per_mol": 357.2}
{"substituent": "isopropyl", "molecule": "C=CCNC(=O)NCC(C)C", "product": "C=CC[N-]C(=O)NCC(C)C", "deprotonation_enthalpy_kcal_per_mol": 357.7}
{"substituent": "H", "molecule": "C=CCNC(=O)NC", "product": "C=CC[N-]C(=O)NC", "deprotonation_enthalpy_kcal_per_mol": 359.3}